Bond strengths, computed (gas phase, 298.15 K, ±0.02 eV):

**COC(=O)CC#CCO**

bond	radicals formed	bond dissociation enthalpy (eV)
C-C	CO[C]=O + [CH2]C#CCO	3.483
C-O	[CH2]C#CCC(=O)OC + hydroxyl radical, [OH]	3.518
C-H	COC(=O)CC#C[CH]O + hydrogen atom, [H]	3.628
C-H	COC(=O)[CH]C#CCO + hydrogen atom, [H]	3.689
C-O	methyl radical, [CH3] + [O]C(=O)CC#CCO	3.817
C-H	[CH2]OC(=O)CC#CCO + hydrogen atom, [H]	4.323
C-O	methoxy radical, C[O] + O=[C]CC#CCO	4.347
O-H	COC(=O)CC#CC[O] + hydrogen atom, [H]	4.613
C-C	[CH2]C(=O)OC + [C]#CCO	5.160
C-C	[C]#CCC(=O)OC + [CH2]O	5.217

**COC(=O)CC#CCS**

bond	radicals formed	bond dissociation enthalpy (eV)
C-S	[CH2]C#CCC(=O)OC + sulfanyl radical, [SH]	2.684
C-C	CO[C]=O + [CH2]C#CCS	3.463
C-H	COC(=O)CC#C[CH]S + hydrogen atom, [H]	3.611
C-H	COC(=O)[CH]C#CCS + hydrogen atom, [H]	3.672
S-H	COC(=O)CC#CC[S] + hydrogen atom, [H]	3.803
C-O	methyl radical, [CH3] + [O]C(=O)CC#CCS	3.807
C-H	[CH2]OC(=O)CC#CCS + hydrogen atom, [H]	4.320
C-O	methoxy radical, C[O] + O=[C]CC#CCS	4.342
C-C	[C]#CCC(=O)OC + [CH2]S	5.088
C-C	[CH2]C(=O)OC + [C]#CCS	5.159

**COCC#CCBr**

bond	radicals formed	bond dissociation enthalpy (eV)
C-Br	[CH2]C#CCOC + bromine atom, [Br]	2.476
C-O	methoxy radical, C[O] + [CH2]C#CCBr	3.110
C-H	CO[CH]C#CCBr + hydrogen atom, [H]	3.576
C-O	methyl radical, [CH3] + [O]CC#CCBr	3.692
C-H	COCC#C[CH]Br + hydrogen atom, [H]	3.824
C-H	[CH2]OCC#CCBr + hydrogen atom, [H]	4.211
C-C	[CH2]OC + [C]#CCBr	5.220
C-C	[C]#CCOC + [CH2]Br	5.282

**COCC#CCC(N)=O**

bond	radicals formed	bond dissociation enthalpy (eV)
C-O	methoxy radical, C[O] + [CH2]C#CCC(N)=O	3.145
C-C	[CH2]C#CCOC + N[C]=O	3.338
C-O	methyl radical, [CH3] + NC(=O)CC#CC[O]	3.676
C-H	CO[CH]C#CCC(N)=O + hydrogen atom, [H]	3.699
C-H	COCC#C[CH]C(N)=O + hydrogen atom, [H]	3.734
C-H	[CH2]OCC#CCC(N)=O + hydrogen atom, [H]	4.207
C-N	COCC#CC[C]=O + amino radical, [NH2]	4.392
N-H	COCC#CCC([NH])=O + hydrogen atom, [H]	4.967
C-C	[CH2]OC + [C]#CCC(N)=O	5.200
C-C	[C]#CCOC + [CH2]C(N)=O	5.293

**COCC#CCC1CC1**

bond	radicals formed	bond dissociation enthalpy (eV)
C-O	methoxy radical, C[O] + [CH2]C#CCC1CC1	3.136
C-H	CO[CH]C#CCC1CC1 + hydrogen atom, [H]	3.658
C-O	methyl radical, [CH3] + [O]CC#CCC1CC1	3.679
C-H	COCC#C[CH]C1CC1 + hydrogen atom, [H]	3.738
C-C	[CH2]C#CCOC + [CH]1CC1	3.805
C-H	[CH2]OCC#CCC1CC1 + hydrogen atom, [H]	4.203
C-H	COCC#CC[C]1CC1 + hydrogen atom, [H]	4.640
C-H	COCC#CCC1[CH]C1 + hydrogen atom, [H]	4.745
C-C	[CH2]OC + [C]#CCC1CC1	5.176
C-C	[C]#CCOC + [CH2]C1CC1	5.290

**COCC#CCC=O**

bond	radicals formed	bond dissociation enthalpy (eV)
C-C	[CH2]C#CCOC + formyl radical, [CH]=O	3.079
C-O	methoxy radical, C[O] + [CH2]C#CCC=O	3.133
C-H	COCC#C[CH]C=O + hydrogen atom, [H]	3.565
C-O	methyl radical, [CH3] + [O]CC#CCC=O	3.678
C-H	CO[CH]C#CCC=O + hydrogen atom, [H]	3.707
C-H	COCC#CC[C]=O + hydrogen atom, [H]	3.891
C-H	[CH2]OCC#CCC=O + hydrogen atom, [H]	4.209
C-C	[C]#CCOC + [CH2]C=O	5.037
C-C	[CH2]OC + [C]#CCC=O	5.189

**COCC#CCCN**

bond	radicals formed	bond dissociation enthalpy (eV)
C-O	methoxy radical, C[O] + [CH2]C#CCCN	3.129
C-C	[CH2]C#CCOC + [CH2]N	3.130
C-H	CO[CH]C#CCCN + hydrogen atom, [H]	3.646
C-O	methyl radical, [CH3] + NCCC#CC[O]	3.668
C-N	[CH2]CC#CCOC + amino radical, [NH2]	3.790
C-H	COCC#C[CH]CN + hydrogen atom, [H]	3.897
C-H	COCC#CC[CH]N + hydrogen atom, [H]	4.006
C-H	[CH2]OCC#CCCN + hydrogen atom, [H]	4.224
N-H	COCC#CCC[NH] + hydrogen atom, [H]	4.351
C-C	[CH2]OC + [C]#CCCN	5.155
C-C	[C]#CCOC + [CH2]CN	5.451

**CS(=O)(=O)CC#CCF**

bond	radicals formed	bond dissociation enthalpy (eV)
C-S	C[S](=O)=O + [CH2]C#CCF	2.552
C-S	methyl radical, [CH3] + O=[S](=O)CC#CCF	3.173
C-H	CS(=O)(=O)CC#C[CH]F + hydrogen atom, [H]	3.856
C-H	CS(=O)(=O)[CH]C#CCF + hydrogen atom, [H]	3.968
C-F	[CH2]C#CCS(C)(=O)=O + fluorine atom, [F]	4.232
C-H	[CH2]S(=O)(=O)CC#CCF + hydrogen atom, [H]	4.543
C-C	[C]#CCS(C)(=O)=O + [CH2]F	5.388
C-C	[CH2]S(C)(=O)=O + [C]#CCF	5.486